## Computed conformers of O=C(O[C@@]1(Oc2ccsc2)CC[C@H]2CCCC[C@H]21)c1ccnnn1 (gas phase, atoms numbered as in the SMILES, hydrogens last, machine-learned potential, ±0.1 kcal/mol)

conformer  shape                                                                                                                              ΔE (kcal/mol)
1          O1-C2-O3-C4 14°; C2-O3-C4-O5 57°; O3-C4-O5-C6 59°; C4-O5-C6-C7 163°; O1-C2-C19-C20 9°; C12 on C13 axial; C4 on C18 equatorial      0.00
2          O1-C2-O3-C4 13°; C2-O3-C4-O5 60°; O3-C4-O5-C6 69°; C4-O5-C6-C7 -40°; O1-C2-C19-C20 13°; C12 on C13 axial; C4 on C18 equatorial     0.97
3          O1-C2-O3-C4 -9°; C2-O3-C4-O5 -159°; O3-C4-O5-C6 70°; C4-O5-C6-C7 113°; O1-C2-C19-C20 -14°; C12 on C13 axial; C4 on C18 equatorial  4.11
4          O1-C2-O3-C4 5°; C2-O3-C4-O5 62°; O3-C4-O5-C6 70°; C4-O5-C6-C7 -37°; O1-C2-C19-C20 -175°; C12 on C13 axial; C4 on C18 equatorial    4.31
5          O1-C2-O3-C4 5°; C2-O3-C4-O5 69°; O3-C4-O5-C6 -128°; C4-O5-C6-C7 -117°; O1-C2-C19-C20 -9°; C12 on C13 axial; C4 on C18 equatorial   4.91